Tautomers, calculated (gas phase, 298.15 K, from a machine-learned potential, ±0.5 kcal/mol):

| tautomer A | tautomer B | ΔH (A to B) (kcal/mol) | ΔG (A to B) (kcal/mol) |
| --- | --- | --- | --- |
| COC(=O)COC(S)=CS(C)=O | COC(=O)COC(=S)CS(C)=O | -13.4 | -13.7 |
| COC(O)=COC(S)=CS(C)=O | COC(=O)COC(=S)CS(C)=O | -37.4 | -37.8 |
| COC(O)=COC(=S)CS(C)=O | COC(=O)COC(=S)CS(C)=O | -22.2 | -22.9 |